Computed isomers (isolated molecules, 298.15 K, ±0.2 kcal/mol)

C16H23N3O5:

isomer: relative enthalpy (kcal/mol)
- C=CON[C@]1(CN)CO[C@@H]([C@@](C)(Cc2ccccc2)[N+](=O)[O-])OC1: 3.3
- C=CON[C@]1(CN)CO[C@H]([C@@](C)(Cc2ccccc2)[N+](=O)[O-])OC1: 0.0

C4H4BrF3O2:

- O/C(=C/OC(F)(F)F)CBr: 1.8
- O/C(=C\OC(F)(F)F)CBr: 0.0

C12H14ClNS:

- C=C[C@@H](CN)S/C=C\c1ccc(Cl)cc1: 0.3
- C=C[C@@H](CN)S/C=C/c1ccc(Cl)cc1: 0.0